**Geometry and vibrations of NCSCCC(=O)O, C4H9NO2S (computed, gas phase, Å, at the energy minimum)**

17
C4H9NO2S
N 1.5595 1.7548 -0.4743
C 0.3617 1.4488 -1.2013
S -1.2345 1.5629 -0.3040
C -1.0146 0.3802 1.0429
C -1.0797 -1.0845 0.6373
C 0.2314 -1.6217 0.1357
O 1.3201 -1.1695 0.3889
O 0.0673 -2.7242 -0.6160
H 1.4669 2.6220 0.0359
H 1.7816 1.0124 0.1751
H 0.2219 2.1573 -2.0167
H 0.4580 0.4587 -1.6399
H -1.8299 0.6049 1.7278
H -0.0816 0.5886 1.5654
H -1.8509 -1.2596 -0.1100
H -1.3300 -1.7014 1.5053
H 0.9529 -3.0298 -0.8521

Frequencies (harmonic, cm-1): 31, 49, 133, 140, 207, 271, 328, 362, 420, 488, 520, 617, 641, 673, 717, 792, 850, 861, 944, 962, 1063, 1129, 1150, 1164, 1213, 1244, 1305, 1325, 1331, 1388, 1428, 1462, 1464, 1481, 1664, 1806, 3039, 3068, 3069, 3116, 3124, 3125, 3514, 3608, 3764
Zero-point energy: 87.3 kcal/mol
Entropy at 298.15 K (vibrations below 60 cm^-1 counted as 60): 398.7 J/(mol K)
Rotational constants (GHz): 2.420, 1.198, 0.958